**Calculated enthalpies of isomers (gas phase, 298.15 K, from a machine-learned potential, ±0.2 kcal/mol)**

**C8H15N**

isomer: enthalpy above the lowest of these (kcal/mol)
C1CCN[C@H]2C[C@@H]2CC1: 4.5
C1CCN[C@H]2C[C@H]2CC1: 0.0

**C11H12N2O2**

CC/C=C/C=N/c1ccc([N+](=O)[O-])cc1: 0.0
CC/C=C/C=N\c1ccc([N+](=O)[O-])cc1: 0.9
CC/C=C\C=N/c1ccc([N+](=O)[O-])cc1: 3.2
CC/C=C\C=N\c1ccc([N+](=O)[O-])cc1: 0.9

**C7H12BNO3**

C=C/C=C(/C(=O)B(O)O)N(C)C: 2.0
C=C/C=C(\C(=O)B(O)O)N(C)C: 0.0